Calculated bond lengths and angles (gas phase, atoms numbered as in the SMILES, hydrogens last)

**CC(C)[C@@H]1CO[C@@H](F)C[C@](C)(S(N)(=O)=O)[C@H]1CO**

bond: length (Å)
- C1-C2: 1.527
- C2-C3: 1.526
- C2-C4: 1.546
- C4-C5: 1.550
- C5-O6: 1.425
- O6-C7: 1.372
- C7-F8: 1.396
- C7-C9: 1.512
- C9-C10: 1.535
- C10-C11: 1.536
- C10-S12: 1.820
- S12-N13: 1.649
- S12=O14: 1.432
- S12=O15: 1.431
- C10-C16: 1.563
- C16-C17: 1.530
- C17-O18: 1.428
- C16-C4: 1.550
- C1-H19: 1.091
- C1-H20: 1.090
- C1-H21: 1.090
- C2-H22: 1.089
- C3-H23: 1.090
- C3-H24: 1.091
- C3-H25: 1.090
- C4-H26: 1.094
- C5-H27: 1.085
- C5-H28: 1.090
- C7-H29: 1.085
- C9-H30: 1.088
- C9-H31: 1.091
- C11-H32: 1.085
- C11-H33: 1.088
- C11-H34: 1.089
- N13-H35: 1.010
- N13-H36: 1.010
- C16-H37: 1.092
- C17-H38: 1.088
- C17-H39: 1.093
- O18-H40: 0.958

angle: value (degrees)
- C1-C2-C3: 110.6
- C1-C2-C4: 110.7
- C3-C2-C4: 113.4
- C2-C4-C5: 109.4
- C2-C4-C16: 112.6
- C5-C4-C16: 113.0
- C4-C5-O6: 114.3
- C5-O6-C7: 113.7
- O6-C7-F8: 109.6
- O6-C7-C9: 114.3
- F8-C7-C9: 105.9
- C7-C9-C10: 117.5
- C9-C10-C11: 106.0
- C9-C10-S12: 108.4

**C=CC[C@H]1C=C[C@@H](c2ccco2)C=C1**

bond: length (Å)
- C1=C2: 1.332
- C2-C3: 1.496
- C3-C4: 1.546
- C4-C5: 1.498
- C5=C6: 1.332
- C6-C7: 1.501
- C7-C8: 1.496
- C8:C9: 1.357
- C9:C10: 1.434
- C10:C11: 1.353
- C11:O12: 1.362
- C7-C13: 1.506
- C13=C14: 1.332
- C14-C4: 1.499
- O12:C8: 1.364
- C1-H15: 1.081
- C1-H16: 1.083
- C2-H17: 1.085
- C3-H18: 1.094
- C3-H19: 1.092
- C4-H20: 1.096
- C5-H21: 1.084
- C6-H22: 1.083
- C7-H23: 1.096
- C9-H24: 1.076
- C10-H25: 1.075
- C11-H26: 1.074
- C13-H27: 1.083
- C14-H28: 1.084

angle: value (degrees)
- C1-C2-C3: 124.2
- C2-C3-C4: 113.0
- C3-C4-C5: 111.0
- C3-C4-C14: 111.1
- C5-C4-C14: 111.9
- C4-C5-C6: 124.2
- C5-C6-C7: 123.6
- C6-C7-C8: 110.4
- C6-C7-C13: 112.2
- C8-C7-C13: 110.3
- C7-C8-C9: 133.4
- C7-C8-O12: 116.3
- C9-C8-O12: 110.2
- C8-C9-C10: 106.3

**c1cc(N[C@@H]2NCCCCCO2)cc(O[C@H]2CCCNC2)c1**

bond: length (Å)
- C1:C2: 1.381
- C2:C3: 1.403
- C3-N4: 1.393
- N4-C5: 1.427
- C5-N6: 1.444
- N6-C7: 1.464
- C7-C8: 1.525
- C8-C9: 1.527
- C9-C10: 1.531
- C10-C11: 1.525
- C11-O12: 1.424
- C3:C13: 1.391
- C13:C14: 1.397
- C14-O15: 1.364
- O15-C16: 1.422
- C16-C17: 1.516
- C17-C18: 1.526
- C18-C19: 1.520
- C19-N20: 1.459
- N20-C21: 1.456
- C14:C22: 1.391
- C22:C1: 1.395
- O12-C5: 1.410
- C21-C16: 1.522
- C1-H23: 1.081
- C2-H24: 1.082
- N4-H25: 1.007
- C5-H26: 1.096
- N6-H27: 1.009
- C7-H28: 1.089
- C7-H29: 1.092
- C8-H30: 1.092
- C8-H31: 1.093
- C9-H32: 1.092
- C9-H33: 1.091
- C10-H34: 1.093
- C10-H35: 1.093
- C11-H36: 1.093
- C11-H37: 1.090
- C13-H38: 1.079
- C16-H39: 1.093
- C17-H40: 1.090
- C17-H41: 1.093
- C18-H42: 1.090
- C18-H43: 1.092
- C19-H44: 1.101
- C19-H45: 1.089
- N20-H46: 1.010
- C21-H47: 1.089
- C21-H48: 1.101
- C22-H49: 1.078

angle: value (degrees)
- C2-C1-C22: 121.6
- C1-C2-C3: 119.7
- C2-C3-N4: 118.5
- C2-C3-C13: 119.3
- N4-C3-C13: 122.2
- C3-N4-C5: 122.7
- N4-C5-N6: 106.0
- N4-C5-O12: 116.1
- N6-C5-O12: 110.3
- C5-N6-C7: 114.0
- N6-C7-C8: 111.6
- C7-C8-C9: 114.2
- C8-C9-C10: 116.4
- C9-C10-C11: 116.5

**C[S@@](=O)CC[C@H](Cl)C1CCC1**

bond: length (Å)
- C1-S2: 1.793
- S2=O3: 1.485
- S2-C4: 1.808
- C4-C5: 1.520
- C5-C6: 1.517
- C6-Cl7: 1.806
- C6-C8: 1.505
- C8-C9: 1.542
- C9-C10: 1.545
- C10-C11: 1.544
- C11-C8: 1.549
- C1-H12: 1.087
- C1-H13: 1.088
- C1-H14: 1.089
- C4-H15: 1.091
- C4-H16: 1.091
- C5-H17: 1.091
- C5-H18: 1.093
- C6-H19: 1.090
- C8-H20: 1.092
- C9-H21: 1.087
- C9-H22: 1.091
- C10-H23: 1.087
- C10-H24: 1.089
- C11-H25: 1.091
- C11-H26: 1.087

angle: value (degrees)
- C1-S2-O3: 107.3
- C1-S2-C4: 96.0
- O3-S2-C4: 106.2
- S2-C4-C5: 109.8
- C4-C5-C6: 114.7
- C5-C6-Cl7: 110.0
- C5-C6-C8: 112.4
- Cl7-C6-C8: 109.1
- C6-C8-C9: 118.8
- C6-C8-C11: 116.8
- C9-C8-C11: 88.4
- C8-C9-C10: 88.3
- C9-C10-C11: 88.4
- C10-C11-C8: 88.1

**O=C(O)CC(=O)O[N+](=O)[O-]**

bond: length (Å)
- O1=C2: 1.198
- C2-O3: 1.344
- C2-C4: 1.510
- C4-C5: 1.504
- C5=O6: 1.192
- C5-O7: 1.368
- O7-N8: 1.501
- N8=O9: 1.185
- N8-O10: 1.188
- O3-H11: 0.966
- C4-H12: 1.087
- C4-H13: 1.088

angle: value (degrees)
- O1-C2-O3: 124.1
- O1-C2-C4: 125.4
- O3-C2-C4: 110.5
- C2-C4-C5: 110.5
- C4-C5-O6: 126.7
- C4-C5-O7: 109.4
- O6-C5-O7: 123.9
- C5-O7-N8: 109.4
- O7-N8-O9: 113.6
- O7-N8-O10: 113.0
- O9-N8-O10: 133.3

**C=C(C)CSCC=O**

bond: length (Å)
- C1=C2: 1.336
- C2-C3: 1.498
- C2-C4: 1.499
- C4-S5: 1.822
- S5-C6: 1.810
- C6-C7: 1.500
- C7=O8: 1.209
- C1-H9: 1.081
- C1-H10: 1.082
- C3-H11: 1.091
- C3-H12: 1.092
- C3-H13: 1.087
- C4-H14: 1.089
- C4-H15: 1.091
- C6-H16: 1.089
- C6-H17: 1.088
- C7-H18: 1.103

angle: value (degrees)
- C1-C2-C3: 123.1
- C1-C2-C4: 120.2
- C3-C2-C4: 116.7
- C2-C4-S5: 112.7
- C4-S5-C6: 99.0
- S5-C6-C7: 106.8
- C6-C7-O8: 123.5